**Conformers, calculated (gas phase, atoms numbered as in the SMILES, hydrogens last, machine-learned potential, ±0.004 eV)**

**COc1ccc([C@@H](O)C(=O)CB(O)O)cc1**

conformer	shape	ΔE (eV)
1	C1-O2-C3-C4 -1°; C5-C6-C7-O8 -29°; C6-C7-O8-H23 -57°; C6-C7-C9-O10 90°; C7-C9-C11-B12 135°; hydrogen bond O14-H···O10 1.94 Å	0.000
2	C1-O2-C3-C4 -180°; C5-C6-C7-O8 158°; C6-C7-O8-H23 -53°; C6-C7-C9-O10 87°; C7-C9-C11-B12 -89°; hydrogen bond O13-H···O8 1.86 Å	0.013
3	C1-O2-C3-C4 0°; C5-C6-C7-O8 125°; C6-C7-O8-H23 -45°; C6-C7-C9-O10 -107°; C7-C9-C11-B12 -141°; hydrogen bond O14-H···O10 1.92 Å	0.054
4	C1-O2-C3-C4 -179°; C5-C6-C7-O8 -51°; C6-C7-O8-H23 -49°; C6-C7-C9-O10 49°; C7-C9-C11-B12 80°; hydrogen bond O14-H···O8 1.89 Å	0.135

**N#Cc1ccc(/C=C\CN)cc1**

conformer	shape	ΔE (eV)
1	C5-C6-C7-C8 146°; C7-C8-C9-N10 92°; C8-C9-N10-H19 170°	0.000
2	C5-C6-C7-C8 38°; C7-C8-C9-N10 142°; C8-C9-N10-H19 -67°	0.012
3	C5-C6-C7-C8 92°; C7-C8-C9-N10 0°; C8-C9-N10-H19 -58°	0.164

**CCNC(=O)NCCN**

conformer	shape	ΔE (eV)
1	C1-C2-N3-C4 165°; C2-N3-C4-O5 -8°; N3-C4-N6-C7 25°; C4-N6-C7-C8 -105°; N6-C7-C8-N9 57°; hydrogen bond N3-H···N9 2.16 Å	0.000
2	C1-C2-N3-C4 -83°; C2-N3-C4-O5 8°; N3-C4-N6-C7 -168°; C4-N6-C7-C8 178°; N6-C7-C8-N9 -57°	0.011
3	C1-C2-N3-C4 173°; C2-N3-C4-O5 -11°; N3-C4-N6-C7 168°; C4-N6-C7-C8 -180°; N6-C7-C8-N9 57°	0.013
4	C1-C2-N3-C4 82°; C2-N3-C4-O5 -6°; N3-C4-N6-C7 28°; C4-N6-C7-C8 -97°; N6-C7-C8-N9 77°; hydrogen bond N3-H···N9 2.01 Å	0.036
5	C1-C2-N3-C4 162°; C2-N3-C4-O5 -10°; N3-C4-N6-C7 -167°; C4-N6-C7-C8 86°; N6-C7-C8-N9 59°	0.046